Computed torsional profiles of C=CC(=C)C(C)C (gas phase, the rest relaxed at each angle, atoms numbered as in the SMILES, hydrogens last, machine-learned potential, ±0.1 kcal/mol)

C1-C2-C3-C4 angle (degrees): relative energy (kcal/mol)
-165: 0.3
-150: 1.3
-135: 2.7
-120: 3.1
-105: 2.9
-90: 2.3
-75: 1.5
-60: 0.7
-45: 0.1
-30: 0.1
-15: 0.6
0: 0.9
15: 0.6
30: 0.1
45: 0.1
60: 0.7
75: 1.5
90: 2.3
105: 2.9
120: 3.1
135: 2.7
150: 1.3
165: 0.3
180: 0.0